**Computed geometry (gas phase, Å, at the energy minimum)**

C(=C\c1[nH]nc2cnncc12)/c1cnccn1, C11H8N6:

Rotational constants (GHz): 1.404, 0.204, 0.178

25
C(=C\c1[nH]nc2cnncc12)/c1cnccn1 C11H8N6
C 1.8583 1.0809 -0.9608
H -4.9866 -2.2602 2.6155
C 0.2049 -0.8004 -0.1600
H -0.7348 0.9790 0.4840
N -2.0600 -2.0707 0.9815
H 0.5507 2.6474 -0.1479
C 1.4684 2.4085 -0.6687
H -3.2445 -3.6702 1.5072
N 2.3218 -1.0074 -1.3410
C -4.1141 -1.8094 2.1631
C -1.9465 -0.7351 1.0352
C -3.1419 -2.5937 1.5459
C 3.8100 2.0790 -1.9862
N -4.0125 -0.4824 2.2224
N 2.1933 3.4448 -1.0099
N 3.3821 3.2765 -1.6801
C 3.0785 0.9175 -1.6453
C -2.9283 0.0426 1.6563
H 4.7520 2.0231 -2.5152
H 2.2980 -2.0126 -1.3868
C -0.7771 -0.1010 0.4320
H 0.1139 -1.8807 -0.1829
H -2.8277 1.1202 1.6940
C 1.3741 -0.2231 -0.7706
N 3.3680 -0.3727 -1.8816

C#CC/C=C/c1cccc(F)c1, C11H9F:

Rotational constants (GHz): 2.342, 0.413, 0.353

21
C#CC/C=C/c1cccc(F)c1 C11H9F
C -0.3653 0.1872 -0.6370
H -0.1198 -1.8323 -1.4026
H 0.5821 0.9188 1.1739
C 0.7582 -1.1553 1.1433
H 0.5394 -2.0854 0.6322
C 2.0196 0.9688 3.7113
H -2.0378 2.6323 -2.3085
C 1.5062 -1.3154 2.4385
C 0.3655 0.0099 0.6237
C -1.8039 0.6266 -3.0163
C -1.6223 1.6565 -2.1025
H -0.7757 2.2491 -0.2228
H 2.2306 1.8743 4.2237
H -2.3480 0.7635 -3.9383
H 0.9397 -1.9749 3.1005
C 1.7868 -0.0657 3.1393
C -0.9099 1.4405 -0.9283
F -1.4067 -1.6118 -3.5963
H 2.4503 -1.8302 2.2436
C -0.5388 -0.8495 -1.5608
C -1.2502 -0.6070 -2.7167

COC(=O)CC(=N)OCc1ccc(F)cc1, C11H12FNO3:

Rotational constants (GHz): 0.789, 0.393, 0.317

28
COC(=O)CC(=N)OCc1ccc(F)cc1 C11H12FNO3
C -0.8479 -2.6704 0.3342
H 2.6139 2.3569 -1.1993
C -0.5012 0.0838 -2.2438
H 1.7194 3.2199 0.0650
H 1.8543 -1.1234 1.6683
H -0.5231 3.3060 -0.4548
O 0.6971 0.7663 -1.8252
H -2.6089 0.6384 -0.6233
O 3.3664 0.7947 0.6663
H -3.4285 -0.7018 1.3228
H 2.2320 0.0817 2.9145
N -0.5990 2.4801 -1.0369
F -2.3578 -2.9095 2.1146
C 1.4862 -0.2472 2.1959
H -0.3720 -3.5954 0.6236
O 1.1991 0.8005 1.2623
C -1.0423 -0.7349 -1.1096
C -2.5873 -1.0279 0.7296
C -2.1313 -0.2946 -0.3611
C -0.4093 -1.9259 -0.7533
H -0.1749 -0.5476 -3.0658
C 2.2456 1.2088 0.5346
C 1.8230 2.2710 -0.4588
H 0.5433 -0.4653 2.6841
C -1.9307 -2.1993 1.0560
H -1.2283 0.8099 -2.5970
H 0.4393 -2.2721 -1.3287
C 0.5230 1.8971 -1.1141

CC(C)c1ccc(C2CC2)cn1, C11H15N:

Rotational constants (GHz): 2.857, 0.443, 0.432

27
CC(C)c1ccc(C2CC2)cn1 C11H15N
C -1.6163 -2.0898 1.4529
H 2.5648 0.2486 -2.5622
H -3.5768 -2.2834 2.4879
H 1.6814 2.6242 -0.8699
C -1.3996 -2.3680 2.9190
H -0.2756 2.7064 -2.4088
C 1.4575 1.7598 -1.4999
H -0.6635 -1.7614 3.4256
H -2.7855 -0.6525 2.6673
C 0.3213 1.0605 0.6564
C 0.6495 0.7920 -0.6715
C 0.6553 2.2276 -2.7116
C -0.8246 -1.0451 0.7646
H 3.3579 0.7899 -1.0812
C -0.4196 0.1376 1.3788
H 0.6457 1.9850 1.1140
H 0.4098 1.3730 -3.3404
C 2.7711 1.1177 -1.9392
N 0.2657 -0.3394 -1.2729
H -1.8458 -2.9488 0.8379
H -1.4494 -3.3946 3.2473
H 3.3685 1.8248 -2.5146
H -0.7376 -2.1210 -1.0902
C -0.4460 -1.2170 -0.5666
C -2.6648 -1.7070 2.4670
H -0.6769 0.3412 2.4107
H 1.2335 2.9397 -3.3004

CN(/C=C/S)CC1CCC1, C8H15NS:

Rotational constants (GHz): 1.815, 0.556, 0.461

25
CN(/C=C/S)CC1CCC1 C8H15NS
H -1.0822 0.2216 1.4729
H -0.2069 -1.7718 -0.6642
C 0.8135 1.6355 -2.2573
C 0.4266 0.4332 -1.7878
H 0.6388 -0.2592 3.5103
H -1.1601 -1.8636 2.8255
C 1.0429 -0.2293 1.3594
H 1.1231 -0.3955 -1.8306
H 1.3359 0.8178 1.3496
C -1.7525 1.1858 -1.0917
H 1.7625 -1.5512 3.0534
H -1.8795 -1.3648 -0.2953
N -0.8026 0.1132 -1.2708
H -0.0306 -2.6367 1.6956
H -2.6904 0.7711 -0.7290
C 0.9197 -0.9517 2.7187
C -0.8596 -0.9725 -0.3051
S 2.4489 1.8532 -2.8732
H -1.4017 1.9438 -0.3814
H -1.9357 1.6757 -2.0473
H 2.1757 1.8918 -4.1852
H 1.6930 -0.7827 0.6800
C -0.4404 -0.5785 1.0967
H 0.1781 2.5069 -2.2044
C -0.3163 -1.6920 2.1610

CC(C)c1ccc(NN)cc1, C9H14N2:

Rotational constants (GHz): 2.883, 0.544, 0.509

25
CC(C)c1ccc(NN)cc1 C9H14N2
H 1.8270 0.2964 2.5819
C 1.9610 -2.3219 0.3123
H 2.8059 -0.3631 0.3991
C 0.7328 -0.1435 0.0907
C -1.6574 0.1401 -0.2597
N -3.7631 1.8431 -1.2566
H 2.8303 -2.8130 0.7504
H -2.6660 -0.1824 -0.0447
H 0.0843 2.3756 -2.1073
H -2.2281 2.7649 -2.1205
C 0.9454 0.9073 -0.8029
H -0.7958 -1.3229 1.0298
H 2.0235 -2.4088 -0.7717
C -0.5862 -0.5101 0.3459
H 1.9591 1.2184 -1.0224
N -2.4725 1.8340 -1.8265
H 1.0709 -2.8602 0.6409
H 2.7115 -1.2296 2.7150
C -1.4292 1.1884 -1.1508
C 1.8439 -0.7458 2.2654
H -3.7013 1.8705 -0.2431
C 1.8937 -0.8576 0.7431
H 0.9501 -1.2305 2.6600
C -0.1099 1.5661 -1.4147
H -4.2300 0.9847 -1.5136